Calculated conformers (isolated molecules, atoms numbered as in the SMILES, hydrogens last, ±0.4 kJ/mol):

CC#C[C@@H]1C[C@@H]1CCO

conformer  shape                                                   energy above the lowest (kJ/mol)
1          C5-C6-C7-C8 -158°; C6-C7-C8-O9 76°; C7-C8-O9-H21 -25°   0.00
2          C5-C6-C7-C8 -154°; C6-C7-C8-O9 -64°; C7-C8-O9-H21 175°  1.61
3          C5-C6-C7-C8 -155°; C6-C7-C8-O9 -64°; C7-C8-O9-H21 175°  1.62
4          C5-C6-C7-C8 -152°; C6-C7-C8-O9 -63°; C7-C8-O9-H21 74°   3.27
5          C5-C6-C7-C8 89°; C6-C7-C8-O9 -64°; C7-C8-O9-H21 52°     3.32

CC#C[C@@H]1C[C@@H]1CCl

conformer  shape               energy above the lowest (kJ/mol)
1          C5-C6-C7-Cl8 -157°  0.00
2          C5-C6-C7-Cl8 83°    0.10
3          C5-C6-C7-Cl8 82°    0.10

CC#C[C@@H]1C[C@H]1CCl

conformer  shape              energy above the lowest (kJ/mol)
1          C5-C6-C7-Cl8 -82°  0.00
2          C5-C6-C7-Cl8 152°  0.59
3          C5-C6-C7-Cl8 34°   2.61